Relaxed molecules: computed positions (Å); atoms in the order of the SMILES, hydrogens last

O=C(Cc1ccco1)[C@@H](O)c1ccccc1

Positions:
O1 0.130 2.745 -1.630
C2 0.132 1.818 -0.852
C3 1.366 1.458 -0.047
C4 1.073 1.200 1.384
C5 1.276 0.143 2.209
C6 0.738 0.516 3.484
C7 0.247 1.768 3.331
O8 0.444 2.206 2.057
C9 -1.128 0.968 -0.696
O10 -2.140 1.491 -1.511
C11 -0.817 -0.471 -1.048
C12 -0.821 -1.462 -0.072
C13 -0.506 -2.777 -0.404
C14 -0.188 -3.105 -1.716
C15 -0.191 -2.118 -2.698
C16 -0.505 -0.807 -2.366
H17 2.081 2.270 -0.173
H18 1.793 0.551 -0.477
H19 1.740 -0.788 1.937
H20 0.721 -0.068 4.386
H21 -0.241 2.458 3.993
H22 -1.428 1.013 0.356
H23 -1.759 2.274 -1.933
H24 -1.073 -1.204 0.948
H25 -0.519 -3.543 0.359
H26 0.055 -4.126 -1.976
H27 0.048 -2.371 -3.721
H28 -0.524 -0.039 -3.128

Angles: O1–C2–C3 122°, O1–C2–C9 119°, C3–C2–C9 119°, C2–C3–C4 113°, C3–C4–C5 134°, C3–C4–O8 116°, C5–C4–O8 110°, C4–C5–C6 106°, C5–C6–C7 106°, C6–C7–O8 111°, C4–O8–C7 107°, C2–C9–O10 109°, C2–C9–C11 110°, O10–C9–C11 112°, C9–C11–C12 121°, C9–C11–C16 120°, C12–C11–C16 119°, C11–C12–C13 120°, C12–C13–C14 120°, C13–C14–C15 120°, C14–C15–C16 120°, C11–C16–C15 120°

N#C[C@@H](C[N+](=O)[O-])c1ccccc1

Positions:
N1 3.113 -1.095 1.596
C2 2.404 -0.604 0.826
C3 1.495 -0.031 -0.171
C4 1.431 -1.009 -1.348
N5 0.635 -0.410 -2.462
O6 0.926 0.728 -2.799
O7 -0.234 -1.100 -2.965
C8 0.122 0.245 0.409
C9 -0.577 1.378 0.003
C10 -1.860 1.615 0.485
C11 -2.447 0.723 1.373
C12 -1.751 -0.409 1.780
C13 -0.469 -0.649 1.301
H14 1.932 0.901 -0.529
H15 2.421 -1.199 -1.757
H16 0.941 -1.938 -1.081
H17 -0.120 2.070 -0.691
H18 -2.396 2.499 0.168
H19 -3.443 0.910 1.749
H20 -2.199 -1.104 2.477
H21 0.079 -1.521 1.635

Angles: N1–C2–C3 178°, C2–C3–C4 107°, C2–C3–C8 112°, C4–C3–C8 112°, C3–C4–N5 110°, C4–N5–O6 117°, C4–N5–O7 117°, O6–N5–O7 126°, C3–C8–C9 119°, C3–C8–C13 121°, C9–C8–C13 120°, C8–C9–C10 120°, C9–C10–C11 120°, C10–C11–C12 120°, C11–C12–C13 120°, C8–C13–C12 120°